Bonds broken and formed, calculated (gas phase, 298.15 K, bond dissociation enthalpies in kcal/mol, machine-learned potential, ±0.5 kcal/mol)

NC(C(=O)OCC(=O)O)C(F)(F)F + O -> NO + O=C(O)COC(=O)CC(F)(F)F; broken N-C in NC(C(=O)OCC(=O)O)C(F)(F)F 85.6, O-H in O 118.6; formed N-O in NO 63.6, C-H in O=C(O)COC(=O)CC(F)(F)F 100.5; ΔH 204.2 - 164.1 = 40.1 kcal/mol

COC(=O)OCN(C)C + N -> CON + CN(C)COC=O; broken O-C in COC(=O)OCN(C)C 100.5, N-H in N 107.2; formed O-N in CON 55.3, C-H in CN(C)COC=O 96.9; ΔH 207.7 - 152.2 = 55.5 kcal/mol

CC[Si](C)(C)C + N -> CN + C[Si](C)(C)C; broken C-C in CC[Si](C)(C)C 86.2, N-H in N 107.2; formed C-N in CN 84.2, C-H in C[Si](C)(C)C 101.4; ΔH 193.4 - 185.6 = 7.8 kcal/mol